Effects of one substituent, calculated (isolated molecules, 298.15 K, ±2 kJ/mol)

**Bond dissociation enthalpy**

| substituent | molecule | product | bond dissociation enthalpy (kJ/mol) |
| --- | --- | --- | --- |
| propynyl | CC#CCC(=O)OC(=O)CC(F)F | CC#C[CH]C(=O)OC(=O)CC(F)F + [H] | 347 |
| 4-methylphenyl | Cc1ccc(CC(=O)OC(=O)CC(F)F)cc1 | Cc1ccc([CH]C(=O)OC(=O)CC(F)F)cc1 + [H] | 353 |
| trifluoromethoxy | O=C(COC(F)(F)F)OC(=O)CC(F)F | O=C([CH]OC(F)(F)F)OC(=O)CC(F)F + [H] | 383 |
| hydroxymethyl | O=C(CCO)OC(=O)CC(F)F | O=C([CH]CO)OC(=O)CC(F)F + [H] | 399 |
| H | CC(=O)OC(=O)CC(F)F | [CH2]C(=O)OC(=O)CC(F)F + [H] | 411 |

| substituent | molecule | product | bond dissociation enthalpy (kJ/mol) |
| --- | --- | --- | --- |
| carboxy | CCc1ccc2cccc(C(=O)O)c2c1 | CCc1c[c]c2cccc(C(=O)O)c2c1 + [H] | 473 |
| ethynyl | C#Cc1cccc2ccc(CC)cc12 | C#Cc1cccc2[c]cc(CC)cc12 + [H] | 473 |
| chloro | CCc1ccc2cccc(Cl)c2c1 | CCc1c[c]c2cccc(Cl)c2c1 + [H] | 473 |
| trifluoromethyl | CCc1ccc2cccc(C(F)(F)F)c2c1 | CCc1c[c]c2cccc(C(F)(F)F)c2c1 + [H] | 473 |
| fluoro | CCc1ccc2cccc(F)c2c1 | CCc1c[c]c2cccc(F)c2c1 + [H] | 473 |

**Proton affinity**

| substituent | molecule | product | proton affinity (kJ/mol) |
| --- | --- | --- | --- |
| hydroxy | CS(=O)(=O)CC(N)O | CS(=O)(=O)CC([NH3+])O | 909 |
| 4-methylphenyl | Cc1ccc(C(N)CS(C)(=O)=O)cc1 | Cc1ccc(C([NH3+])CS(C)(=O)=O)cc1 | 948 |
| methoxymethyl | COCC(N)CS(C)(=O)=O | COCC([NH3+])CS(C)(=O)=O | 955 |
| 2-oxopropyl | CC(=O)CC(N)CS(C)(=O)=O | CC(=O)CC([NH3+])CS(C)(=O)=O | 955 |
| aminomethyl | CS(=O)(=O)CC(N)CN | CS(=O)(=O)CC([NH3+])CN | 960 |